Computed reaction enthalpies from bond strengths (isolated molecules, 298.15 K, bond dissociation enthalpies in kJ/mol, ±2 kJ/mol):

NC(=O)c1cccc(C(F)(F)F)c1 + Cl (hydrogen chloride) → NC(=O)c1cccc(C(F)(F)Cl)c1 + F (hydrogen fluoride)
Broken: C-F in NC(=O)c1cccc(C(F)(F)F)c1 499.2, Cl-H in Cl (hydrogen chloride) 431.1
Formed: C-Cl in NC(=O)c1cccc(C(F)(F)Cl)c1 328.3, F-H in F (hydrogen fluoride) 570.3
ΔH = 930.3 - 898.6 = 31.7 kJ/mol